Reaction thermochemistry (computed, isolated molecules, 298.15 K, from a machine-learned potential, ±4 kJ/mol):

reaction	type	ΔH (kJ/mol)	ΔG (kJ/mol)
C=CCNC=Cc1ccc([N+](=O)[O-])cc1 + bromine (BrBr) ⇌ C=CCNC(Br)C(Br)c1ccc([N+](=O)[O-])cc1	addition of bromine to the C=C bond	-100.3	-49.0
C=CCNC=Cc1ccc([N+](=O)[O-])cc1 + hydrogen chloride (Cl) ⇌ O=[N+]([O-])c1ccc(C=CNCCCCl)cc1	addition of hydrogen chloride to the C=C bond	-62.5	-15.4
C=CCNC=Cc1ccc([N+](=O)[O-])cc1 + 1,3-butadiene (C=CC=C) ⇌ C=CCNC1CC=CCC1c1ccc([N+](=O)[O-])cc1	Diels-Alder reaction with 1,3-butadiene	-134.3	-71.0
C=CCNC=Cc1ccc([N+](=O)[O-])cc1 + 1,3-butadiene (C=CC=C) ⇌ O=[N+]([O-])c1ccc(C=CNCC2CC=CCC2)cc1	Diels-Alder reaction with 1,3-butadiene	-168.6	-104.2
C=CCNC=Cc1ccc([N+](=O)[O-])cc1 + 3 hydrogen ([H][H]) ⇌ C=CCNC=Cc1ccc(N)cc1 + 2 water (O)	reduction of the nitro group with hydrogen	-446.8	-431.2
C=CCNC=Cc1ccc([N+](=O)[O-])cc1 + hydrogen bromide (Br) ⇌ O=[N+]([O-])c1ccc(C=CNCCCBr)cc1	addition of hydrogen bromide to the C=C bond	-68.6	-20.7
C=CCNC=Cc1ccc([N+](=O)[O-])cc1 + chlorine (ClCl) ⇌ C=CCNC=Cc1ccc([N+](=O)[O-])cc1Cl + hydrogen chloride (Cl)	chlorination of the aromatic ring	-118.9	-115.8
C=CCNC=Cc1ccc([N+](=O)[O-])cc1 + hydrogen chloride (Cl) ⇌ C=CCNC(Cl)Cc1ccc([N+](=O)[O-])cc1	addition of hydrogen chloride to the C=C bond	-43.1	4.5